## Conformers (calculated, gas phase, atoms numbered as in the SMILES, hydrogens last, ±0.4 kJ/mol)

### CC(C)c1nnc(NN)nc1N

conformer: shape | relative energy (kJ/mol)
1: C1-C2-C4-N5 101°; N6-C7-N8-N9 -15°; C7-N8-N9-H21 -31°; N10-C11-N12-H23 14° | 0.0
2: C1-C2-C4-N5 23°; N6-C7-N8-N9 -15°; C7-N8-N9-H21 84°; N10-C11-N12-H23 13° | 0.0
3: C1-C2-C4-N5 26°; N6-C7-N8-N9 15°; C7-N8-N9-H21 -82°; N10-C11-N12-H23 12° | 0.2
4: C1-C2-C4-N5 100°; N6-C7-N8-N9 162°; C7-N8-N9-H21 -34°; N10-C11-N12-H23 -14° | 3.9
5: C1-C2-C4-N5 -113°; N6-C7-N8-N9 163°; C7-N8-N9-H21 79°; N10-C11-N12-H23 13° | 10.2

### C=CCC[C@@](N)(O)Cl

1: C1-C2-C3-C4 124°; C2-C3-C4-C5 -67°; C3-C4-C5-N6 64°; C4-C5-N6-H16 -56°; C4-C5-O7-H18 69° | 0.0
2: C1-C2-C3-C4 118°; C2-C3-C4-C5 -179°; C3-C4-C5-N6 -62°; C4-C5-N6-H16 -59°; C4-C5-O7-H18 67° | 2.6
3: C1-C2-C3-C4 -119°; C2-C3-C4-C5 64°; C3-C4-C5-N6 174°; C4-C5-N6-H16 65°; C4-C5-O7-H18 53° | 3.8
4: C1-C2-C3-C4 -125°; C2-C3-C4-C5 70°; C3-C4-C5-N6 -67°; C4-C5-N6-H16 49°; C4-C5-O7-H18 -170° | 5.2
5: C1-C2-C3-C4 -117°; C2-C3-C4-C5 -179°; C3-C4-C5-N6 -177°; C4-C5-N6-H16 49°; C4-C5-O7-H18 -168° | 5.3

### CP(C)[C@@]1([N+](=O)[O-])C[C@@H]1OC(=O)[C@@H]1Cc2ccccc2N1

1: C1-P2-C4-N5 60°; P2-C4-N5-O6 104°; C8-C9-O10-C11 -165°; C9-O10-C11-O12 -7°; O10-C11-C13-C14 -64° | 0.0
2: C1-P2-C4-N5 57°; P2-C4-N5-O6 100°; C8-C9-O10-C11 -162°; C9-O10-C11-O12 -5°; O10-C11-C13-C14 142° | 5.4
3: C1-P2-C4-N5 52°; P2-C4-N5-O6 98°; C8-C9-O10-C11 87°; C9-O10-C11-O12 8°; O10-C11-C13-C14 127° | 8.7
4: C1-P2-C4-N5 55°; P2-C4-N5-O6 101°; C8-C9-O10-C11 89°; C9-O10-C11-O12 7°; O10-C11-C13-C14 129° | 8.8